Bond lengths and angles, calculated (gas phase, atoms numbered as in the SMILES, hydrogens last)

**CCO[C@@H]1C[C@@H]2O[C@H](C(F)(F)F)S[C@]2(S)N1**

bond: length (Å)
- C1-C2: 1.509
- C2-O3: 1.416
- O3-C4: 1.404
- C4-C5: 1.527
- C5-C6: 1.515
- C6-O7: 1.419
- O7-C8: 1.399
- C8-C9: 1.523
- C9-F10: 1.325
- C9-F11: 1.335
- C9-F12: 1.339
- C8-S13: 1.825
- S13-C14: 1.822
- C14-S15: 1.827
- C14-N16: 1.430
- N16-C4: 1.453
- C14-C6: 1.533
- C1-H17: 1.089
- C1-H18: 1.088
- C1-H19: 1.088
- C2-H20: 1.098
- C2-H21: 1.093
- C4-H22: 1.096
- C5-H23: 1.089
- C5-H24: 1.086
- C6-H25: 1.091
- C8-H26: 1.093
- S15-H27: 1.339
- N16-H28: 1.006

angle: value (degrees)
- C1-C2-O3: 107.9
- C2-O3-C4: 113.2
- O3-C4-C5: 107.7
- O3-C4-N16: 113.2
- C5-C4-N16: 104.4
- C4-C5-C6: 104.0
- C5-C6-O7: 109.1
- C5-C6-C14: 103.6
- O7-C6-C14: 107.3
- C6-O7-C8: 113.5
- O7-C8-C9: 107.7
- O7-C8-S13: 109.8
- C9-C8-S13: 112.1
- C8-C9-F10: 113.2

**CCO[C@@H]1C[C@@H]2OCC[C@@H](NC(C)=O)C[C@@H]2C[C@@H]2CCCC[C@H]21**

bond: length (Å)
- C1-C2: 1.517
- C2-O3: 1.415
- O3-C4: 1.428
- C4-C5: 1.525
- C5-C6: 1.531
- C6-O7: 1.428
- O7-C8: 1.412
- C8-C9: 1.530
- C9-C10: 1.527
- C10-N11: 1.457
- N11-C12: 1.358
- C12-C13: 1.509
- C12=O14: 1.220
- C10-C15: 1.534
- C15-C16: 1.531
- C16-C17: 1.531
- C17-C18: 1.528
- C18-C19: 1.532
- C19-C20: 1.519
- C20-C21: 1.520
- C21-C22: 1.521
- C22-C23: 1.533
- C23-C4: 1.537
- C16-C6: 1.533
- C23-C18: 1.540
- C1-H24: 1.088
- C1-H25: 1.090
- C1-H26: 1.090
- C2-H27: 1.096
- C2-H28: 1.089
- C4-H29: 1.097
- C5-H30: 1.093
- C5-H31: 1.090
- C6-H32: 1.096
- C8-H33: 1.096
- C8-H34: 1.089
- C9-H35: 1.093
- C9-H36: 1.093
- C10-H37: 1.090
- N11-H38: 1.004
- C13-H39: 1.086
- C13-H40: 1.088
- C13-H41: 1.089
- C15-H42: 1.090
- C15-H43: 1.096
- C16-H44: 1.096
- C17-H45: 1.093
- C17-H46: 1.091
- C18-H47: 1.100
- C19-H48: 1.095
- C19-H49: 1.092
- C20-H50: 1.094
- C20-H51: 1.091
- C21-H52: 1.095
- C21-H53: 1.091
- C22-H54: 1.087
- C22-H55: 1.096
- C23-H56: 1.097

angle: value (degrees)
- C1-C2-O3: 112.3
- C2-O3-C4: 113.8
- O3-C4-C5: 105.9
- O3-C4-C23: 110.2
- C5-C4-C23: 115.1
- C4-C5-C6: 119.4
- C5-C6-O7: 109.0
- C5-C6-C16: 115.4
- O7-C6-C16: 108.7
- C6-O7-C8: 115.5
- O7-C8-C9: 115.3
- C8-C9-C10: 114.2
- C9-C10-N11: 108.4
- C9-C10-C15: 112.4

**CCO[C@@H]1C[C@@H]2OCC[C@@H](NC(C)=O)C[C@@H]2C[C@H]2CCCC[C@@H]21**

bond: length (Å)
- C1-C2: 1.509
- C2-O3: 1.413
- O3-C4: 1.421
- C4-C5: 1.529
- C5-C6: 1.523
- C6-O7: 1.425
- O7-C8: 1.414
- C8-C9: 1.522
- C9-C10: 1.524
- C10-N11: 1.458
- N11-C12: 1.358
- C12-C13: 1.510
- C12=O14: 1.220
- C10-C15: 1.534
- C15-C16: 1.533
- C16-C17: 1.536
- C17-C18: 1.532
- C18-C19: 1.527
- C19-C20: 1.525
- C20-C21: 1.525
- C21-C22: 1.527
- C22-C23: 1.528
- C23-C4: 1.531
- C16-C6: 1.536
- C23-C18: 1.533
- C1-H24: 1.088
- C1-H25: 1.088
- C1-H26: 1.089
- C2-H27: 1.097
- C2-H28: 1.095
- C4-H29: 1.099
- C5-H30: 1.090
- C5-H31: 1.091
- C6-H32: 1.101
- C8-H33: 1.096
- C8-H34: 1.090
- C9-H35: 1.091
- C9-H36: 1.094
- C10-H37: 1.091
- N11-H38: 1.004
- C13-H39: 1.086
- C13-H40: 1.089
- C13-H41: 1.088
- C15-H42: 1.091
- C15-H43: 1.092
- C16-H44: 1.094
- C17-H45: 1.093
- C17-H46: 1.095
- C18-H47: 1.096
- C19-H48: 1.096
- C19-H49: 1.092
- C20-H50: 1.091
- C20-H51: 1.094
- C21-H52: 1.095
- C21-H53: 1.091
- C22-H54: 1.088
- C22-H55: 1.095
- C23-H56: 1.098

angle: value (degrees)
- C1-C2-O3: 108.1
- C2-O3-C4: 113.3
- O3-C4-C5: 111.8
- O3-C4-C23: 107.8
- C5-C4-C23: 114.3
- C4-C5-C6: 112.7
- C5-C6-O7: 104.7
- C5-C6-C16: 116.1
- O7-C6-C16: 112.3
- C6-O7-C8: 116.6
- O7-C8-C9: 110.5
- C8-C9-C10: 115.5
- C9-C10-N11: 109.4
- C9-C10-C15: 113.9